# Computed enthalpies of homolysis (isolated molecules, 298.15 K, ±0.6 kcal/mol)

## CC(=O)CNC(=O)NCN(C)C

bond	radicals formed	enthalpy of homolysis (kcal/mol)
C-C	[CH3] + CN(C)CNC(=O)NC[C]=O	85.6
C-C	C[C]=O + [CH2]NC(=O)NCN(C)C	78.2
C-N	[CH2]C(C)=O + CN(C)CNC([NH])=O	87.7
C-N	CC(=O)C[NH] + CN(C)CN[C]=O	96.0
C-N	CC(=O)CN[C]=O + CN(C)C[NH]	96.6
C-N	CC(=O)CNC([NH])=O + [CH2]N(C)C	87.2
C-N	[CH2]NC(=O)NCC(C)=O + C[N]C	77.4
C-N	C[N]CNC(=O)NCC(C)=O + [CH3]	81.6
C-H	[CH2]C(=O)CNC(=O)NCN(C)C + [H]	96.3
C-H	CC(=O)[CH]NC(=O)NCN(C)C + [H]	79.9
N-H	CC(=O)C[N]C(=O)NCN(C)C + [H]	105.7
N-H	CC(=O)CNC(=O)[N]CN(C)C + [H]	106.0
C-H	CC(=O)CNC(=O)N[CH]N(C)C + [H]	92.3
C-H	[CH2]N(C)CNC(=O)NCC(C)=O + [H]	95.4

## CC(=O)CNC(=O)NCNC(C)=O

bond	radicals formed	enthalpy of homolysis (kcal/mol)
C-C	[CH3] + CC(=O)NCNC(=O)NC[C]=O	87.5
C-C	C[C]=O + [CH2]NC(=O)NCNC(C)=O	78.7
C-N	[CH2]C(C)=O + CC(=O)NCNC([NH])=O	87.7
C-N	CC(=O)C[NH] + CC(=O)NCN[C]=O	97.0
C-N	CC(=O)CN[C]=O + CC(=O)NC[NH]	98.1
C-N	CC(=O)CNC([NH])=O + [CH2]NC(C)=O	90.1
C-N	[CH2]NC(=O)NCC(C)=O + CC([NH])=O	94.6
C-N	CC(=O)CNC(=O)NC[NH] + C[C]=O	99.8
C-C	CC(=O)CNC(=O)NCN[C]=O + [CH3]	89.1
C-H	[CH2]C(=O)CNC(=O)NCNC(C)=O + [H]	96.2
C-H	CC(=O)[CH]NC(=O)NCNC(C)=O + [H]	80.4
N-H	CC(=O)C[N]C(=O)NCNC(C)=O + [H]	104.2
N-H	CC(=O)CNC(=O)[N]CNC(C)=O + [H]	106.6
C-H	CC(=O)CNC(=O)N[CH]NC(C)=O + [H]	93.9
N-H	CC(=O)CNC(=O)NC[N]C(C)=O + [H]	109.7
C-H	[CH2]C(=O)NCNC(=O)NCC(C)=O + [H]	98.1

## CC(=O)CNC(=O)NCOC(C)=O

bond	radicals formed	enthalpy of homolysis (kcal/mol)
C-C	[CH3] + CC(=O)OCNC(=O)NC[C]=O	85.1
C-C	C[C]=O + [CH2]NC(=O)NCOC(C)=O	78.2
C-N	[CH2]C(C)=O + CC(=O)OCNC([NH])=O	87.1
C-N	CC(=O)C[NH] + CC(=O)OCN[C]=O	95.9
C-N	CC(=O)CN[C]=O + CC(=O)OC[NH]	96.9
C-N	CC(=O)CNC([NH])=O + [CH2]OC(C)=O	94.7
C-O	[CH2]NC(=O)NCC(C)=O + CC([O])=O	86.4
C-O	CC(=O)CNC(=O)NC[O] + C[C]=O	100.0
C-C	CC(=O)CNC(=O)NCO[C]=O + [CH3]	94.7
C-H	[CH2]C(=O)CNC(=O)NCOC(C)=O + [H]	95.5
C-H	CC(=O)[CH]NC(=O)NCOC(C)=O + [H]	82.8
N-H	CC(=O)C[N]C(=O)NCOC(C)=O + [H]	104.8
N-H	CC(=O)CNC(=O)[N]COC(C)=O + [H]	105.5
C-H	CC(=O)CNC(=O)N[CH]OC(C)=O + [H]	97.8
C-H	[CH2]C(=O)OCNC(=O)NCC(C)=O + [H]	98.4

## CC(=O)CNC(=O)NCS

bond	radicals formed	enthalpy of homolysis (kcal/mol)
C-C	[CH3] + O=[C]CNC(=O)NCS	86.9
C-C	C[C]=O + [CH2]NC(=O)NCS	78.0
C-N	[CH2]C(C)=O + [NH]C(=O)NCS	86.5
C-N	CC(=O)C[NH] + O=[C]NCS	96.2
C-N	CC(=O)CN[C]=O + [NH]CS	94.5
C-N	CC(=O)CNC([NH])=O + [CH2]S	85.7
C-S	[CH2]NC(=O)NCC(C)=O + [SH]	69.1
C-H	[CH2]C(=O)CNC(=O)NCS + [H]	97.5
C-H	CC(=O)[CH]NC(=O)NCS + [H]	79.8
N-H	CC(=O)C[N]C(=O)NCS + [H]	104.0
N-H	CC(=O)CNC(=O)[N]CS + [H]	101.5
C-H	CC(=O)CNC(=O)N[CH]S + [H]	91.8
S-H	CC(=O)CNC(=O)NC[S] + [H]	87.6

## CC(=O)NCNC(=O)NCC#N

bond	radicals formed	enthalpy of homolysis (kcal/mol)
C-C	[CH3] + N#CCNC(=O)NCN[C]=O	89.8
C-N	C[C]=O + N#CCNC(=O)NC[NH]	99.9
C-N	CC([NH])=O + [CH2]NC(=O)NCC#N	95.1
C-N	[CH2]NC(C)=O + N#CCNC([NH])=O	91.2
C-N	CC(=O)NC[NH] + N#CCN[C]=O	99.5
C-N	CC(=O)NCN[C]=O + N#CC[NH]	96.2
C-N	CC(=O)NCNC([NH])=O + [CH2]C#N	81.7
C-C	[CH2]NC(=O)NCNC(C)=O + [C]#N	110.8
C-H	[CH2]C(=O)NCNC(=O)NCC#N + [H]	98.7
N-H	CC(=O)[N]CNC(=O)NCC#N + [H]	109.6
C-H	CC(=O)N[CH]NC(=O)NCC#N + [H]	93.9
N-H	CC(=O)NC[N]C(=O)NCC#N + [H]	104.9
N-H	CC(=O)NCNC(=O)[N]CC#N + [H]	104.3
C-H	CC(=O)NCNC(=O)N[CH]C#N + [H]	84.6

## CC(=O)NCNC(=O)NCC(C)(C)C

bond	radicals formed	enthalpy of homolysis (kcal/mol)
C-C	[CH3] + CC(C)(C)CNC(=O)NCN[C]=O	89.5
C-N	C[C]=O + CC(C)(C)CNC(=O)NC[NH]	100.3
C-N	CC([NH])=O + [CH2]NC(=O)NCC(C)(C)C	95.2
C-N	[CH2]NC(C)=O + CC(C)(C)CNC([NH])=O	89.6
C-N	CC(=O)NC[NH] + CC(C)(C)CN[C]=O	97.7
C-N	CC(=O)NCN[C]=O + CC(C)(C)C[NH]	96.3
C-N	CC(=O)NCNC([NH])=O + [CH2]C(C)(C)C	93.8
C-C	[CH2]NC(=O)NCNC(C)=O + C[C](C)C	82.1
C-C	C[C](C)CNC(=O)NCNC(C)=O + [CH3]	88.2
C-H	[CH2]C(=O)NCNC(=O)NCC(C)(C)C + [H]	98.3
N-H	CC(=O)[N]CNC(=O)NCC(C)(C)C + [H]	109.0
C-H	CC(=O)N[CH]NC(=O)NCC(C)(C)C + [H]	93.8
N-H	CC(=O)NC[N]C(=O)NCC(C)(C)C + [H]	105.2
N-H	CC(=O)NCNC(=O)[N]CC(C)(C)C + [H]	103.3
C-H	CC(=O)NCNC(=O)N[CH]C(C)(C)C + [H]	95.2
C-H	[CH2]C(C)(C)CNC(=O)NCNC(C)=O + [H]	102.0

## CC(=O)NCNC(=O)NCC(C)C

bond	radicals formed	enthalpy of homolysis (kcal/mol)
C-C	[CH3] + CC(C)CNC(=O)NCN[C]=O	89.3
C-N	C[C]=O + CC(C)CNC(=O)NC[NH]	100.2
C-N	CC([NH])=O + [CH2]NC(=O)NCC(C)C	95.2
C-N	[CH2]NC(C)=O + CC(C)CNC([NH])=O	89.2
C-N	CC(=O)NC[NH] + CC(C)CN[C]=O	97.4
C-N	CC(=O)NCN[C]=O + CC(C)C[NH]	96.0
C-N	CC(=O)NCNC([NH])=O + [CH2]C(C)C	92.8
C-C	[CH2]NC(=O)NCNC(C)=O + C[CH]C	82.5
C-C	C[CH]CNC(=O)NCNC(C)=O + [CH3]	88.9
C-H	[CH2]C(=O)NCNC(=O)NCC(C)C + [H]	98.2
N-H	CC(=O)[N]CNC(=O)NCC(C)C + [H]	109.0
C-H	CC(=O)N[CH]NC(=O)NCC(C)C + [H]	94.5
N-H	CC(=O)NC[N]C(=O)NCC(C)C + [H]	104.8
N-H	CC(=O)NCNC(=O)[N]CC(C)C + [H]	103.7
C-H	CC(=O)NCNC(=O)N[CH]C(C)C + [H]	94.3
C-H	C[C](C)CNC(=O)NCNC(C)=O + [H]	97.1
C-H	[CH2]C(C)CNC(=O)NCNC(C)=O + [H]	101.8

## CC(=O)NCNC(=O)NCC1CC1

bond	radicals formed	enthalpy of homolysis (kcal/mol)
C-C	[CH3] + O=[C]NCNC(=O)NCC1CC1	89.3
C-N	C[C]=O + [NH]CNC(=O)NCC1CC1	100.1
C-N	CC([NH])=O + [CH2]NC(=O)NCC1CC1	95.0
C-N	[CH2]NC(C)=O + [NH]C(=O)NCC1CC1	89.6
C-N	CC(=O)NC[NH] + O=[C]NCC1CC1	97.6
C-N	CC(=O)NCN[C]=O + [NH]CC1CC1	96.3
C-N	CC(=O)NCNC([NH])=O + [CH2]C1CC1	89.9
C-C	[CH2]NC(=O)NCNC(C)=O + [CH]1CC1	93.1
C-H	[CH2]C(=O)NCNC(=O)NCC1CC1 + [H]	98.2
N-H	CC(=O)[N]CNC(=O)NCC1CC1 + [H]	109.8
C-H	CC(=O)N[CH]NC(=O)NCC1CC1 + [H]	93.7
N-H	CC(=O)NC[N]C(=O)NCC1CC1 + [H]	106.0
N-H	CC(=O)NCNC(=O)[N]CC1CC1 + [H]	103.7
C-H	CC(=O)NCNC(=O)N[CH]C1CC1 + [H]	92.9
C-H	CC(=O)NCNC(=O)NC[C]1CC1 + [H]	106.5
C-H	CC(=O)NCNC(=O)NCC1[CH]C1 + [H]	108.9